# Bond dissociation enthalpy by substituent (computed, gas phase, 298.15 K, ±0.5 kcal/mol)

| substituent | molecule | product | bond dissociation enthalpy (kcal/mol) |
| --- | --- | --- | --- |
| dimethylamino | CN(C)c1cnc(CN)cn1 | CN(C)c1[c]nc(CN)cn1 + [H] | 103.6 |
| amino | NCc1cnc(N)cn1 | NCc1cnc(N)[c]n1 + [H] | 104.4 |
| phenyl | NCc1cnc(-c2ccccc2)cn1 | NCc1cnc(-c2ccccc2)[c]n1 + [H] | 105.3 |
| tert-butyl | CC(C)(C)c1cnc(CN)cn1 | CC(C)(C)c1[c]nc(CN)cn1 + [H] | 105.3 |
| vinyl | C=Cc1cnc(CN)cn1 | C=Cc1[c]nc(CN)cn1 + [H] | 105.7 |
| isopropyl | CC(C)c1cnc(CN)cn1 | CC(C)c1[c]nc(CN)cn1 + [H] | 106.2 |
| ethyl | CCc1cnc(CN)cn1 | CCc1[c]nc(CN)cn1 + [H] | 106.2 |
| aminomethyl | NCc1cnc(CN)cn1 | NCc1[c]nc(CN)cn1 + [H] | 106.3 |
| benzyl | NCc1cnc(Cc2ccccc2)cn1 | NCc1cnc(Cc2ccccc2)[c]n1 + [H] | 106.7 |
| methyl | Cc1cnc(CN)cn1 | Cc1[c]nc(CN)cn1 + [H] | 106.7 |
| cyclopropyl | NCc1cnc(C2CC2)cn1 | NCc1cnc(C2CC2)[c]n1 + [H] | 106.7 |
| hydroxymethyl | NCc1cnc(CO)cn1 | NCc1cnc(CO)[c]n1 + [H] | 106.7 |
| methylthio | CSc1cnc(CN)cn1 | CSc1[c]nc(CN)cn1 + [H] | 106.8 |
| mercapto | NCc1cnc(S)cn1 | NCc1cnc(S)[c]n1 + [H] | 107.0 |
| methoxy | COc1cnc(CN)cn1 | COc1[c]nc(CN)cn1 + [H] | 107.3 |
| hydroxy | NCc1cnc(O)cn1 | NCc1cnc(O)[c]n1 + [H] | 107.7 |
| fluoro | NCc1cnc(F)cn1 | NCc1cnc(F)[c]n1 + [H] | 107.8 |
| acetoxy | CC(=O)Oc1cnc(CN)cn1 | CC(=O)Oc1[c]nc(CN)cn1 + [H] | 107.8 |
| trifluoromethyl | NCc1cnc(C(F)(F)F)cn1 | NCc1cnc(C(F)(F)F)[c]n1 + [H] | 108.3 |
| formyl | NCc1cnc(C=O)cn1 | NCc1cnc(C=O)[c]n1 + [H] | 108.4 |
| cyano | N#Cc1cnc(CN)cn1 | N#Cc1[c]nc(CN)cn1 + [H] | 108.4 |
| acetamido | CC(=O)Nc1cnc(CN)cn1 | CC(=O)Nc1[c]nc(CN)cn1 + [H] | 108.7 |
| acetyl | CC(=O)c1cnc(CN)cn1 | CC(=O)c1[c]nc(CN)cn1 + [H] | 108.7 |
| methoxycarbonyl | COC(=O)c1cnc(CN)cn1 | COC(=O)c1[c]nc(CN)cn1 + [H] | 108.9 |
| nitro | NCc1cnc([N+](=O)[O-])cn1 | NCc1cnc([N+](=O)[O-])[c]n1 + [H] | 109.2 |
| carbamoyl | NCc1cnc(C(N)=O)cn1 | NCc1cnc(C(N)=O)[c]n1 + [H] | 109.6 |
| carboxy | NCc1cnc(C(=O)O)cn1 | NCc1cnc(C(=O)O)[c]n1 + [H] | 109.7 |
| methylsulfonyl | CS(=O)(=O)c1cnc(CN)cn1 | CS(=O)(=O)c1[c]nc(CN)cn1 + [H] | 109.8 |